**Reaction thermochemistry (calculated, gas phase, 298.15 K, machine-learned potential, ±3 kJ/mol)**

reaction: reaction enthalpy (kJ/mol); Gibbs energy of reaction (kJ/mol)
O=[N+]([O-])c1ccncc1 + O[N+](=O)[O-] = O=[N+]([O-])c1ccnc([N+](=O)[O-])c1 + O: -106.8; -102.8
O=[N+]([O-])c1ccncc1 + O[N+](=O)[O-] = O=[N+]([O-])c1ccncc1[N+](=O)[O-] + O: -72.9; -68.6
O=[N+]([O-])c1ccncc1 + 3 [H][H] = Nc1ccncc1 + 2 O: -478.1; -465.6
O=[N+]([O-])c1ccncc1 + ClCl = O=[N+]([O-])c1ccnc(Cl)c1 + Cl: -122.2; -121.6
O=[N+]([O-])c1ccncc1 + ClCl = O=[N+]([O-])c1ccncc1Cl + Cl: -91.6; -91.4
OCc1cc(-c2ccccc2)ccn1 + ClCl = OCc1cc(-c2ccc(Cl)cc2)ccn1 + Cl: -121.7; -119.5
OCc1cc(-c2ccccc2)ccn1 + O[N+](=O)[O-] = O=[N+]([O-])c1ccccc1-c1ccnc(CO)c1 + O: -105.7; -99.2
OCc1cc(-c2ccccc2)ccn1 = O=Cc1cc(-c2ccccc2)ccn1 + [H][H]: 72.9; 37.1
OCc1cc(-c2ccccc2)ccn1 + ClCl = OC(Cl)c1cc(-c2ccccc2)ccn1 + Cl: -140.4; -135.9
OCc1cc(-c2ccccc2)ccn1 + ClCl = OCc1cc(-c2ccccc2Cl)ccn1 + Cl: -114.5; -111.7
OCc1cc(-c2ccccc2)ccn1 + O[N+](=O)[O-] = O=[N+]([O-])c1c(-c2ccccc2)ccnc1CO + O: -98.0; -91.5